Calculated acidities (gas phase, 298.15 K, ±2 kJ/mol):

CC(C)(C)N1CCNCC1:

| ion formed | atom | deprotonation enthalpy (kJ/mol) |
| --- | --- | --- |
| CC(C)(C)N1CC[N-]CC1 | N | 1630.3 |

CC(C)CSCC#N:

| ion formed | atom | deprotonation enthalpy (kJ/mol) |
| --- | --- | --- |
| CC(C)CS[CH-]C#N | C | 1489.1 |